# Conformers (computed, isolated molecules, atoms numbered as in the SMILES, hydrogens last, machine-learned potential, ±0.4 kJ/mol)

## BCC(N)=O

| conformer | shape | ΔE (kJ/mol) |
| --- | --- | --- |
| 1 | H6-B1-C2-C3 170°; B1-C2-C3-N4 -105°; C2-C3-N4-H10 -13° | 0.0 |
| 2 | H6-B1-C2-C3 -159°; B1-C2-C3-N4 -79°; C2-C3-N4-H10 168° | 0.5 |
| 3 | H6-B1-C2-C3 -176°; B1-C2-C3-N4 -98°; C2-C3-N4-H10 173° | 0.6 |

## BCC1CCC1

| conformer | shape | ΔE (kJ/mol) |
| --- | --- | --- |
| 1 | H7-B1-C2-C3 175°; B1-C2-C3-C4 169° | 0.0 |
| 2 | H7-B1-C2-C3 179°; B1-C2-C3-C4 51° | 6.7 |
| 3 | H7-B1-C2-C3 0°; B1-C2-C3-C4 -52° | 6.9 |